# Acidities (computed, isolated molecules, 298.15 K, ±0.5 kcal/mol)

## CC1NCCC1C=O

ion formed      atom  deprotonation enthalpy (kcal/mol)
CC1NCC[C-]1C=O  C     362.2
CC1[N-]CCC1C=O  N     378.4

## CC1NCCC1P(C)C

ion formed        atom  deprotonation enthalpy (kcal/mol)
CC1[N-]CCC1P(C)C  N     385.3

## CC1NCCCC1Cl

ion formed      atom  deprotonation enthalpy (kcal/mol)
CC1[N-]CCCC1Cl  N     379.1